**Vibrations (computed, isolated molecules, harmonic)**

**C/C(=C\c1ccco1)c1ccc(C#N)cc1, C14H11NO**

Frequencies (harmonic, cm-1): 34, 43, 63, 96, 112, 144, 177, 209, 232, 278, 320, 337, 410, 416, 456, 519, 525, 554, 572, 607, 655, 677, 701, 743, 754, 778, 812, 818, 852, 854, 883, 900, 905, 950, 978, 992, 1013, 1037, 1044, 1052, 1083, 1119, 1135, 1171, 1200, 1214, 1228, 1274, 1300, 1315, 1336, 1376, 1412, 1423, 1443, 1497, 1506, 1528, 1547, 1598, 1612, 1655, 1677, 2279, 3028, 3098, 3132, 3178, 3193, 3194, 3210, 3211, 3263, 3286, 3293
Zero-point energy: 553 kJ/mol
Entropy at 298.15 K (vibrations below 60 cm^-1 counted as 60): 490.4 J/(mol K)
Rotational constants (GHz): 2.016, 0.201, 0.185

**NCc1c(Br)nc2cnsc2c1OCB(O)O, C8H9BBrN3O3S**

Frequencies (harmonic, cm-1): 20, 51, 63, 67, 72, 94, 144, 176, 204, 218, 220, 238, 261, 291, 322, 330, 402, 412, 435, 492, 514, 522, 543, 552, 609, 617, 628, 645, 690, 722, 756, 773, 784, 815, 861, 894, 908, 936, 1005, 1013, 1027, 1037, 1067, 1109, 1169, 1199, 1251, 1263, 1288, 1317, 1324, 1359, 1385, 1403, 1431, 1456, 1467, 1485, 1510, 1519, 1569, 1598, 1661, 3024, 3057, 3101, 3120, 3214, 3496, 3584, 3855, 3858
Zero-point energy: 482 kJ/mol
Entropy at 298.15 K (vibrations below 60 cm^-1 counted as 60): 549.4 J/(mol K)
Rotational constants (GHz): 0.562, 0.216, 0.172

**COCCC(F)=C=O, C5H7FO2**

Frequencies (harmonic, cm-1): 37, 69, 87, 171, 197, 242, 278, 350, 403, 434, 559, 662, 751, 838, 990, 1025, 1079, 1174, 1184, 1204, 1242, 1255, 1289, 1368, 1417, 1438, 1467, 1482, 1501, 1512, 1530, 2198, 2986, 2998, 3024, 3047, 3055, 3104, 3145
Zero-point energy: 304 kJ/mol
Entropy at 298.15 K (vibrations below 60 cm^-1 counted as 60): 394.5 J/(mol K)
Rotational constants (GHz): 3.010, 1.183, 1.005